# Enthalpies of isomers (computed, isolated molecules, 298.15 K)

## C11H9ClF3N (±0.7 kcal/mol)

isomer: relative enthalpy (kcal/mol)
FC(F)(F)c1ccc(/C=C\C=N\CCl)cc1: 22.8
N#C[C@@H](Cl)CCc1ccc(C(F)(F)F)cc1: 7.6
N#CCC[C@@H](Cl)c1ccc(C(F)(F)F)cc1: 2.9
N#CC[C@@H](Cl)Cc1ccc(C(F)(F)F)cc1: 2.5
N#Cc1ccc([C@@H](Cl)CCC(F)(F)F)cc1: 0.0

## C13H13N3 (±0.7 kcal/mol)

Nc1ccc([C@@H]2N[C@@H]2c2ccncc2)cc1: 10.0
c1cc(-c2ccnc(C3CCC3)n2)ccn1: 6.4
Nc1ccc(C/N=C/c2ccncc2)cc1: 0.0

## C20H26N2O (±0.3 kcal/mol)

C#C[C@@H]1C[C@@H](NC(=O)c2ccccc2)C[C@@H]2C[C@H](CC)NC[C@@H]21: 7.3
C#C[C@@H]1C[C@@H](NC(=O)c2ccccc2)C[C@H]2C[C@H](CC)NC[C@@H]21: 2.5
C#C[C@@H]1C[C@@H](NC(=O)c2ccccc2)C[C@@H]2C[C@@H](CC)NC[C@H]21: 2.5
C#C[C@@H]1C[C@@H](NC(=O)c2ccccc2)C[C@@H]2C[C@H](CC)NC[C@H]21: 0.0

## C12H15F (±0.2 kcal/mol)

FC[C@@H]1CC[C@@H](c2ccccc2)C1: 0.0
FC[C@@H]1CC[C@H](c2ccccc2)C1: 0.0